Tautomers, computed (gas phase, 298.15 K, from a machine-learned potential, ±1.8 kJ/mol)

| tautomer A | tautomer B | ΔH (A to B) (kJ/mol) | ΔG (A to B) (kJ/mol) | B at equilibrium (%) |
| --- | --- | --- | --- | --- |
| C=CC1CCN(O)C(=O)C1 | C=CC1C=C(O)N(O)CC1 | 94 | 93 | <1 |
| C#Cc1cccc(N)n1 | C#Cc1cccc(=N)[nH]1 | 56 | 56 | <1 |